Relaxed molecules: calculated positions (Å); atoms in the order of the SMILES, hydrogens last

## CC#CC/N=C/c1ccc(C(F)(F)F)cc1

N5=C6 E: C4 and C7 on opposite sides

26
CC#CC/N=C/c1ccc(C(F)(F)F)cc1
C 5.622 1.081 0.822
C 4.509 0.140 0.899
C 3.586 -0.632 0.969
C 2.470 -1.574 1.036
N 1.193 -0.877 0.949
C 0.460 -1.166 -0.047
C -0.860 -0.549 -0.252
C -1.367 0.390 0.648
C -2.614 0.954 0.436
C -3.360 0.583 -0.680
C -4.731 1.153 -0.896
F -4.980 1.368 -2.193
F -5.685 0.321 -0.453
F -4.900 2.314 -0.259
C -2.865 -0.350 -1.583
C -1.615 -0.913 -1.365
H 6.168 0.961 -0.112
H 5.259 2.106 0.873
H 6.316 0.926 1.646
H 2.496 -2.092 1.996
H 2.576 -2.329 0.247
H 0.771 -1.896 -0.802
H -0.769 0.666 1.504
H -3.009 1.682 1.129
H -3.448 -0.627 -2.449
H -1.222 -1.639 -2.064

## FC(F)(F)CO/C=C/c1cccs1

C7=C8 E: O6 and C9 on opposite sides

20
FC(F)(F)CO/C=C/c1cccs1
F 3.993 -0.716 2.145
C 3.115 -1.680 1.881
F 2.668 -2.155 3.041
F 3.766 -2.668 1.256
C 1.991 -1.194 0.998
O 1.338 -0.163 1.685
C 0.280 0.400 1.049
C -0.196 0.084 -0.162
C -1.339 0.742 -0.773
C -1.876 0.463 -2.004
C -2.992 1.281 -2.328
C -3.288 2.171 -1.337
S -2.214 2.018 -0.009
H 1.321 -2.035 0.805
H 2.422 -0.844 0.058
H -0.157 1.173 1.663
H 0.263 -0.694 -0.758
H -1.479 -0.304 -2.651
H -3.547 1.213 -3.250
H -4.073 2.906 -1.311

## c1coc(C2=NCCO2)c1

17
c1coc(C2=NCCO2)c1
C 2.886 1.276 -0.205
C 2.117 2.272 0.303
O 0.831 1.871 0.444
C 0.783 0.584 0.014
C -0.495 -0.099 0.055
N -1.596 0.372 0.476
C -2.590 -0.687 0.259
C -1.766 -1.913 -0.160
O -0.455 -1.371 -0.428
C 2.010 0.165 -0.395
H 3.939 1.327 -0.416
H 2.325 3.281 0.605
H -3.285 -0.365 -0.516
H -3.158 -0.858 1.171
H -1.669 -2.646 0.639
H -2.120 -2.399 -1.065
H 2.243 -0.811 -0.780

## COC[C@@H]1CC[C@H]1S(C)(=O)=O

25
COC[C@@H]1CC[C@H]1S(C)(=O)=O
C -1.738 0.379 -3.048
O -0.818 -0.055 -2.073
C -0.066 1.025 -1.560
C 0.846 0.515 -0.477
C 1.785 -0.680 -0.758
C 1.458 -1.228 0.649
C 0.205 -0.329 0.650
S -0.184 0.595 2.100
C -0.778 -0.619 3.237
O 1.033 1.138 2.636
O -1.269 1.479 1.774
H -2.296 -0.491 -3.380
H -1.225 0.828 -3.903
H -2.431 1.116 -2.630
H 0.526 1.484 -2.363
H -0.737 1.788 -1.150
H 1.402 1.347 -0.042
H 1.373 -1.314 -1.540
H 2.825 -0.452 -0.974
H 1.297 -2.297 0.758
H 2.174 -0.879 1.391
H -0.700 -0.829 0.308
H -1.030 -0.081 4.148
H -1.662 -1.095 2.820
H 0.012 -1.340 3.430

## CC(=O)CCOCOCC#N

22
CC(=O)CCOCOCC#N
C 1.453 1.116 -3.171
C 0.526 1.368 -2.013
O -0.460 2.067 -2.117
C 0.884 0.695 -0.710
C -0.205 0.838 0.323
O 0.245 0.175 1.507
C -0.740 0.060 2.472
O -1.748 -0.871 2.129
C -1.246 -2.166 1.921
C -0.744 -2.368 0.548
N -0.371 -2.538 -0.533
H 1.397 0.063 -3.448
H 2.485 1.319 -2.883
H 1.169 1.734 -4.016
H 1.083 -0.362 -0.897
H 1.818 1.129 -0.342
H -1.128 0.384 -0.037
H -0.406 1.887 0.546
H -0.233 -0.264 3.383
H -1.276 0.997 2.631
H -2.066 -2.862 2.086
H -0.438 -2.401 2.619

## C#CCOC(=O)/C=C\c1cccs1

C7=C8 Z: C5 and C9 on the same side

21
C#CCOC(=O)/C=C\c1cccs1
C -2.268 2.143 4.730
C -1.974 1.928 3.584
C -1.638 1.696 2.186
O -0.711 0.604 2.127
C -0.323 0.286 0.871
O -0.736 0.875 -0.101
C 0.630 -0.827 0.925
C 1.258 -1.447 -0.095
C 1.235 -1.275 -1.532
C 0.555 -0.434 -2.389
C 0.875 -0.659 -3.747
C 1.793 -1.662 -3.919
S 2.267 -2.336 -2.432
H -2.525 2.329 5.743
H -2.526 1.451 1.606
H -1.184 2.580 1.742
H 0.842 -1.177 1.924
H 1.923 -2.245 0.221
H -0.141 0.306 -2.035
H 0.447 -0.102 -4.565
H 2.207 -2.031 -4.842